Computed heats of reaction (isolated molecules, 298.15 K, machine-learned potential, ±0.5 kcal/mol)

reaction	heat of reaction (kcal/mol)	ΔG (kcal/mol)	log10 K
C#CC1CC(CC)CO1 + [H][H] → C=CC1CC(CC)CO1	-42.7	-34.0	24.9
NCNC(N)=S + ClCl → NC(=S)NC(N)Cl + Cl	-32.4	-31.8	23.3